# Conformers, computed (isolated molecules, atoms numbered as in the SMILES, hydrogens last, machine-learned potential, ±0.004 eV)

## c1[nH]nnc1CO[C@@]12CCCC[C@@H]1CC[C@H]1O[C@H]12

{"conformer": "1", "shape": "N4-C5-C6-O7 178°; C5-C6-O7-C8 167°; C6-O7-C8-C9 171°", "delta_e_ev": 0.000}
{"conformer": "2", "shape": "N4-C5-C6-O7 -137°; C5-C6-O7-C8 84°; C6-O7-C8-C9 65°", "delta_e_ev": 0.011}
{"conformer": "3", "shape": "N4-C5-C6-O7 64°; C5-C6-O7-C8 72°; C6-O7-C8-C9 160°", "delta_e_ev": 0.013}
{"conformer": "4", "shape": "N4-C5-C6-O7 152°; C5-C6-O7-C8 120°; C6-O7-C8-C9 60°", "delta_e_ev": 0.018}
{"conformer": "5", "shape": "N4-C5-C6-O7 106°; C5-C6-O7-C8 -73°; C6-O7-C8-C9 89°", "delta_e_ev": 0.040}

## CC(=O)[C@@H](C)O[C@@]1(B(O)O)CC[C@]2(C(N)=O)C[C@@H]21

{"conformer": "1", "shape": "C1-C2-C4-C5 68°; C2-C4-O6-C7 92°; C4-O6-C7-B8 172°; O6-C7-B8-O9 175°; C7-B8-O9-H26 179°; hydrogen bond O10-H···O6 2.06 Å", "delta_e_ev": 0.000}
{"conformer": "2", "shape": "C1-C2-C4-C5 -68°; C2-C4-O6-C7 90°; C4-O6-C7-B8 79°; O6-C7-B8-O9 -159°; C7-B8-O9-H26 6°; hydrogen bond O10-H···O6 2.26 Å; hydrogen bond N15-H···O3 2.29 Å", "delta_e_ev": 0.067}
{"conformer": "3", "shape": "C1-C2-C4-C5 -68°; C2-C4-O6-C7 92°; C4-O6-C7-B8 77°; O6-C7-B8-O9 -13°; C7-B8-O9-H26 180°; hydrogen bond N15-H···O3 2.27 Å", "delta_e_ev": 0.197}
{"conformer": "4", "shape": "C1-C2-C4-C5 -70°; C2-C4-O6-C7 92°; C4-O6-C7-B8 77°; O6-C7-B8-O9 -15°; C7-B8-O9-H26 -180°; hydrogen bond N15-H···O3 2.29 Å", "delta_e_ev": 0.198}
{"conformer": "5", "shape": "C1-C2-C4-C5 -71°; C2-C4-O6-C7 95°; C4-O6-C7-B8 -62°; O6-C7-B8-O9 -38°; C7-B8-O9-H26 177°", "delta_e_ev": 0.515}

## COc1cccc(S(=O)(=O)NCC(F)(F)F)c1

{"conformer": "1", "shape": "C1-O2-C3-C4 -180°; C6-C7-S8-O9 -148°; C7-S8-N11-C12 -74°; S8-N11-C12-C13 109°; N11-C12-C13-F14 55°", "delta_e_ev": 0.000}
{"conformer": "2", "shape": "C1-O2-C3-C4 0°; C6-C7-S8-O9 35°; C7-S8-N11-C12 -77°; S8-N11-C12-C13 108°; N11-C12-C13-F14 56°", "delta_e_ev": 0.020}
{"conformer": "3", "shape": "C1-O2-C3-C4 -179°; C6-C7-S8-O9 177°; C7-S8-N11-C12 -83°; S8-N11-C12-C13 161°; N11-C12-C13-F14 176°", "delta_e_ev": 0.031}
{"conformer": "4", "shape": "C1-O2-C3-C4 0°; C6-C7-S8-O9 171°; C7-S8-N11-C12 -84°; S8-N11-C12-C13 160°; N11-C12-C13-F14 176°", "delta_e_ev": 0.048}
{"conformer": "5", "shape": "C1-O2-C3-C4 0°; C6-C7-S8-O9 -3°; C7-S8-N11-C12 -84°; S8-N11-C12-C13 162°; N11-C12-C13-F14 -64°", "delta_e_ev": 0.056}

## CN(C)c1c(OC/C=N/O)oc(C(F)(F)F)c1C(F)(F)F

{"conformer": "1", "shape": "C1-N2-C4-C5 42°; C4-C5-O6-C7 -127°; C5-O6-C7-C8 70°; O6-C7-C8-N9 -106°; C8-N9-O10-H31 -180°", "delta_e_ev": 0.000}
{"conformer": "2", "shape": "C1-N2-C4-C5 95°; C4-C5-O6-C7 29°; C5-O6-C7-C8 164°; O6-C7-C8-N9 123°; C8-N9-O10-H31 179°", "delta_e_ev": 0.054}
{"conformer": "3", "shape": "C1-N2-C4-C5 -49°; C4-C5-O6-C7 166°; C5-O6-C7-C8 -172°; O6-C7-C8-N9 -120°; C8-N9-O10-H31 -180°", "delta_e_ev": 0.056}
{"conformer": "4", "shape": "C1-N2-C4-C5 82°; C4-C5-O6-C7 -172°; C5-O6-C7-C8 72°; O6-C7-C8-N9 111°; C8-N9-O10-H31 180°", "delta_e_ev": 0.058}
{"conformer": "5", "shape": "C1-N2-C4-C5 72°; C4-C5-O6-C7 173°; C5-O6-C7-C8 80°; O6-C7-C8-N9 114°; C8-N9-O10-H31 180°", "delta_e_ev": 0.059}